## Computed bond strengths (isolated molecules, 298.15 K, some bonds left out, ±0.4 kcal/mol)

### CO[SiH2]OCF

bond: radicals formed | bond dissociation enthalpy (kcal/mol)
- C-O: methyl radical, [CH3] + [O][SiH2]OCF | 94.9
- Si-H: CO[SiH]OCF + hydrogen atom, [H] | 95.3
- C-H: [CH2]O[SiH2]OCF + hydrogen atom, [H] | 97.8
- C-H: CO[SiH2]O[CH]F + hydrogen atom, [H] | 98.3
- C-O: CO[SiH2][O] + [CH2]F | 103.8
- C-F: [CH2]O[SiH2]OC + fluorine atom, [F] | 116.1
- O-Si: CO[SiH2] + [O]CF | 118.1
- O-Si: methoxy radical, C[O] + FCO[SiH2] | 120.7

### COCCSC(C)=O

- C-S: COCC[S] + acetyl radical, C[C]=O | 75.6
- C-S: [CH2]COC + CC(=O)[S] | 78.3
- C-C: [CH2]OC + [CH2]SC(C)=O | 81.0
- C-C: COCCS[C]=O + methyl radical, [CH3] | 83.7
- C-O: methyl radical, [CH3] + CC(=O)SCC[O] | 83.7
- C-O: methoxy radical, C[O] + [CH2]CSC(C)=O | 85.0
- C-H: CO[CH]CSC(C)=O + hydrogen atom, [H] | 93.3
- C-H: COC[CH]SC(C)=O + hydrogen atom, [H] | 95.7
- C-H: [CH2]C(=O)SCCOC + hydrogen atom, [H] | 97.1

### CP(C)CO

- C-P: C[P]C + [CH2]O | 67.8
- C-P: methyl radical, [CH3] + C[P]CO | 75.0
- C-O: [CH2]P(C)C + hydroxyl radical, [OH] | 86.8
- C-H: CP(C)[CH]O + hydrogen atom, [H] | 91.2
- O-H: CP(C)C[O] + hydrogen atom, [H] | 96.9
- C-H: [CH2]P(C)CO + hydrogen atom, [H] | 97.6

### CSC(O)C(=O)OCO

- C-S: C[S] + O=C([CH]O)OCO | 57.5
- C-S: methyl radical, [CH3] + O=C(OCO)C(O)[S] | 75.8
- C-H: CS[C](O)C(=O)OCO + hydrogen atom, [H] | 80.3
- C-O: CS[CH]C(=O)OCO + hydroxyl radical, [OH] | 80.8
- C-C: CS[CH]O + O=[C]OCO | 86.2
- C-O: CSC(O)C([O])=O + [CH2]O | 89.6
- C-H: [CH2]SC(O)C(=O)OCO + hydrogen atom, [H] | 95.3
- C-H: CSC(O)C(=O)O[CH]O + hydrogen atom, [H] | 98.5
- C-O: CSC(O)[C]=O + [O]CO | 99.9
- C-O: [CH2]OC(=O)C(O)SC + hydroxyl radical, [OH] | 100.6
- O-H: CSC([O])C(=O)OCO + hydrogen atom, [H] | 105.5
- O-H: CSC(O)C(=O)OC[O] + hydrogen atom, [H] | 108.1

### N#Cc1nc(CO)co1

- C-O: [CH2]c1coc(C#N)n1 + hydroxyl radical, [OH] | 82.9
- C-H: N#Cc1nc([CH]O)co1 + hydrogen atom, [H] | 83.5
- O-H: N#Cc1nc(C[O])co1 + hydrogen atom, [H] | 105.8
- C-C: N#Cc1n[c]co1 + [CH2]O | 107.9
- C-H: N#Cc1nc(CO)[c]o1 + hydrogen atom, [H] | 122.4
- C-C: [C]#N + OCc1co[c]n1 | 133.0

### OOC[SiH3]

- O-O: hydroxyl radical, [OH] + [O]C[SiH3] | 37.4
- C-O: [O]O + [CH2][SiH3] | 63.7
- O-H: [O]OC[SiH3] + hydrogen atom, [H] | 85.2
- Si-H: OOC[SiH2] + hydrogen atom, [H] | 92.3

### C=CNC(C)=O

- C-N: C=C[NH] + acetyl radical, C[C]=O | 82.9
- C-C: C=CN[C]=O + methyl radical, [CH3] | 89.1
- N-H: C=C[N]C(C)=O + hydrogen atom, [H] | 95.4
- C-H: [CH2]C(=O)NC=C + hydrogen atom, [H] | 98.0
- C-H: C=[C]NC(C)=O + hydrogen atom, [H] | 109.4
- C-N: vinyl radical, [CH]=C + CC([NH])=O | 110.0
- C-H: [CH]=CNC(C)=O + hydrogen atom, [H] | 112.6